**Enthalpies of isomers of C11H9F3 (calculated, isolated molecules, 298.15 K, machine-learned potential, ±0.01 eV)**

| isomer | enthalpy above the lowest of these (eV) |
| --- | --- |
| Fc1ccc(/C=C\C=C/C(F)F)cc1 | 0.196 |
| Fc1ccc(/C=C\C=C\C(F)F)cc1 | 0.104 |
| Fc1ccc(/C=C/C=C\C(F)F)cc1 | 0.088 |
| Fc1ccc(/C=C/C=C/C(F)F)cc1 | 0.000 |